## Electron affinities of radicals, calculated (gas phase, 298.15 K, ±3 kJ/mol)

radical	anion	electron affinity (kJ/mol)
C=COc1cccc(NC(CCO)N[N]C2CCCN2)c1	C=COc1cccc(NC(CCO)N[N-]C2CCCN2)c1	119
C=CO[N]C1CN(C)CCCC1OC(F)(F)F	C=CO[N-]C1CN(C)CCCC1OC(F)(F)F	127
C=COc1cccc(NC(CCO)[N]NC2CCCN2)c1	C=COc1cccc(NC(CCO)[N-]NC2CCCN2)c1	130
C=COc1cccc(NC(CCO)NNC2CCC[N]2)c1	C=COc1cccc(NC(CCO)NNC2CCC[N-]2)c1	135
C=COc1cccc([N]C(CCO)NNC2CCCN2)c1	C=COc1cccc([N-]C(CCO)NNC2CCCN2)c1	243
C=Cc1[nH]nc2c(C)c(C)c([N]C(=O)c3ccccc3)cc12	C=Cc1[nH]nc2c(C)c(C)c([N-]C(=O)c3ccccc3)cc12	266
C=CC1=c2cc(NC(=O)c3ccccc3)c(C)c(C)c2=N[N]1	C=Cc1[n-]nc2c(C)c(C)c(NC(=O)c3ccccc3)cc12	277
C=CC1=C(Br)N=C[N]1	C=Cc1[n-]cnc1Br	282
C=CC1=C(Oc2c(CC)cccc2C(F)(F)F)C(C)=N[N]1	C=Cc1[n-]nc(C)c1Oc1c(CC)cccc1C(F)(F)F	292
C=COCc1cc(OC2CC2)ncc1C(=O)NC1=NN=C(Cl)[N]1	C=COCc1cc(OC2CC2)ncc1C(=O)Nc1nnc(Cl)[n-]1	341
C=COc1c([CH]C(=O)c2ncno2)c(C(F)(F)Cl)nc2nnsc12	C=COc1c([CH-]C(=O)c2ncno2)c(C(F)(F)Cl)nc2nnsc12	341
C=COCc1cc(OC2CC2)ncc1C(=O)[N]c1nnc(Cl)[nH]1	C=COCc1cc(OC2CC2)ncc1C(=O)[N-]c1nnc(Cl)[nH]1	372
C=CON=Cc1c(S([NH])(=O)=O)cc(C(=O)F)c(CN)c1C	C=CON=Cc1c(S([NH-])(=O)=O)cc(C(=O)F)c(CN)c1C	385
C=COC(Cl)(OCOC)S(=O)(=O)C1=N[N]C(F)=N1	C=COC(Cl)(OCOC)S(=O)(=O)c1n[n-]c(F)n1	456